## Bond strengths (calculated, gas phase, 298.15 K, some bonds left out, from a machine-learned potential, ±0.019 eV)

### CC(=O)C1CC1

bond: radicals formed | bond dissociation enthalpy (eV)
- C-C: [CH3] + O=[C]C1CC1 | 3.694
- C-C: C[C]=O + [CH]1CC1 | 4.137
- C-H: [CH2]C(=O)C1CC1 + [H] | 4.175
- C-H: CC(=O)[C]1CC1 + [H] | 4.596
- C-H: CC(=O)C1[CH]C1 + [H] | 4.744

### CON1CCC(F)CC1

- C-O: [CH3] + [O]N1CCC(F)CC1 | 2.349
- N-O: C[O] + FC1CC[N]CC1 | 2.408
- C-H: CON1[CH]CC(F)CC1 + [H] | 4.135
- C-H: [CH2]ON1CCC(F)CC1 + [H] | 4.204
- C-H: CON1CC[C](F)CC1 + [H] | 4.287
- C-H: CON1C[CH]C(F)CC1 + [H] | 4.426
- C-F: CON1CC[CH]CC1 + [F] | 4.997

### Nc1cnccn1

- N-H: [NH]c1cnccn1 + [H] | 4.127
- C-N: [NH2] + [c]1cnccn1 | 4.559
- C-H: Nc1[c]nccn1 + [H] | 4.579
- C-H: Nc1cnc[c]n1 + [H] | 4.669
- C-H: Nc1cn[c]cn1 + [H] | 4.744

### O=CCCC1CC1

- C-C: [CH2]C=O + [CH2]C1CC1 | 3.475
- C-C: [CH]=O + [CH2]CC1CC1 | 3.640
- C-H: O=[C]CCC1CC1 + [H] | 3.867
- C-H: O=C[CH]CC1CC1 + [H] | 3.929
- C-H: O=CC[CH]C1CC1 + [H] | 4.215
- C-C: [CH2]CC=O + [CH]1CC1 | 4.267
- C-H: O=CCC[C]1CC1 + [H] | 4.607
- C-H: O=CCCC1[CH]C1 + [H] | 4.718

### C=C(C)C1NC(=O)C1S

- C-S: C=C(C)C1[CH]C(=O)N1 + [SH] | 3.262
- C-H: C=C(C)[C]1NC(=O)C1S + [H] | 3.697
- S-H: C=C(C)C1NC(=O)C1[S] + [H] | 3.766
- C-H: [CH2]C(=C)C1NC(=O)C1S + [H] | 3.868
- C-H: C=C(C)C1NC(=O)[C]1S + [H] | 3.935
- C-C: C=[C]C + O=C1N[CH]C1S | 4.294
- C-C: C=[C]C1NC(=O)C1S + [CH3] | 4.417
- C-H: [CH]=C(C)C1NC(=O)C1S + [H] | 4.877

### CNC(=O)CC=O

- C-C: [CH2]C(=O)NC + [CH]=O | 3.498
- C-C: CN[C]=O + [CH2]C=O | 3.524
- C-H: CNC(=O)[CH]C=O + [H] | 3.897
- C-H: CNC(=O)C[C]=O + [H] | 3.909
- C-H: [CH2]NC(=O)CC=O + [H] | 4.057
- C-N: [CH3] + [NH]C(=O)CC=O | 4.216
- C-N: C[NH] + O=[C]CC=O | 4.309
- N-H: C[N]C(=O)CC=O + [H] | 4.760

### CSCNC(=O)CCN

- C-S: C[S] + [CH2]NC(=O)CCN | 2.903
- C-S: [CH3] + NCCC(=O)NC[S] | 3.243
- C-C: [CH2]C(=O)NCSC + [CH2]N | 3.530
- C-N: [CH2]CC(=O)NCSC + [NH2] | 3.834
- C-N: [CH2]SC + [NH]C(=O)CCN | 3.919
- C-C: CSCN[C]=O + [CH2]CN | 3.934
- C-H: CS[CH]NC(=O)CCN + [H] | 3.949
- C-H: CSCNC(=O)C[CH]N + [H] | 4.009
- C-H: [CH2]SCNC(=O)CCN + [H] | 4.073
- C-H: CSCNC(=O)[CH]CN + [H] | 4.161
- C-N: CSC[NH] + NCC[C]=O | 4.267
- N-H: CSCNC(=O)CC[NH] + [H] | 4.358
- N-H: CSC[N]C(=O)CCN + [H] | 4.670